## Electron affinities of radicals (calculated, isolated molecules, 298.15 K, from a machine-learned potential, ±0.5 kcal/mol)

radical,anion,electron affinity (kcal/mol)
Fc1ccc([S])o1,Fc1ccc([S-])o1,51.7
N#C[CH]c1ccc(Br)o1,N#C[CH-]c1ccc(Br)o1,46.1
N#Cc1ccc(-c2ccc([S])o2)cc1,N#Cc1ccc(-c2ccc([S-])o2)cc1,63.2